Isomers, calculated (isolated molecules, 298.15 K)

**C5H7FS (±1.4 kJ/mol)**

isomer: ΔH relative to the lowest isomer listed (kJ/mol)
- C=CS[C@H](F)C=C: 27
- FC[C@H]1[C@@H]2[C@H](S)[C@H]12: 116
- FC(=S)CC1CC1: 10
- C=CCS/C=C\F: 28
- C=C(S)/C=C/CF: 0
- F/C=C(\S)C1CC1: 36

**C8H8F3NO (±1 kJ/mol)**

- NC(=O)/C=C/C=C\C=C/C(F)(F)F: 19
- NC(=O)/C=C/C=C/C=C\C(F)(F)F: 12
- NC(=O)/C=C/C=C/C=C/C(F)(F)F: 0
- NC(=O)/C=C/C=C\C=C\C(F)(F)F: 7

**C11H18O2 (±2 kJ/mol)**

- CC(C)(C)C1=CCC[C@H]1CC(=O)O: 0
- C=CCCC(=O)O[C@H](C)CC(=C)C: 101
- CC(C)(C)C(=O)CC(=O)C1CCC1: 108
- C=C(CO/C=C\C(C)C)CC(C)=O: 180
- CC(C)(C)[C@H]1CCC(=O)[C@@H](C=O)C1: 41

**C12H15N9O (±4 kJ/mol)**

- CC(C)(C)c1n[nH]c2c(NC(=O)n3nnnc3N)nccc12: 0
- CN(C/C(=C/c1cncnn1)C(N)=O)c1nnccc1NN: 287